**Calculated reaction enthalpies from bond strengths (gas phase, 298.15 K, bond dissociation enthalpies in kJ/mol, ±2 kJ/mol)**

COc1cc(Br)ccn1 + hydrogen chloride, Cl → COc1cc(Br)cc(Cl)n1 + hydrogen, [H][H]
Broken: C-H in COc1cc(Br)ccn1 452.2, Cl-H in hydrogen chloride, Cl 431.1
Formed: C-Cl in COc1cc(Br)cc(Cl)n1 389.2, H-H in hydrogen, [H][H] 435.4
ΔH = 883.3 - 824.6 = 58.7 kJ/mol

COc1cc(C(=O)O)ccn1 + hydrogen bromide, Br → COc1cc(Br)ccn1 + formic acid, O=CO
Broken: C-C in COc1cc(C(=O)O)ccn1 438.7, Br-H in hydrogen bromide, Br 364.7
Formed: C-Br in COc1cc(Br)ccn1 340.8, C-H in formic acid, O=CO 411.6
ΔH = 803.4 - 752.4 = 51.0 kJ/mol

COc1cc(C(C)(C)C)ccn1 + hydrogen bromide, Br → bromomethane, CBr + CC(C)(C)c1ccnc(O)c1
Broken: C-O in COc1cc(C(C)(C)C)ccn1 306.5, Br-H in hydrogen bromide, Br 364.7
Formed: C-Br in bromomethane, CBr 293.5, O-H in CC(C)(C)c1ccnc(O)c1 404.6
ΔH = 671.2 - 698.1 = -26.9 kJ/mol

COc1cc(C(C)=O)ccn1 + hydrogen sulfide, S → methanethiol, CS + COc1cc(C=O)ccn1
Broken: C-C in COc1cc(C(C)=O)ccn1 359.6, S-H in hydrogen sulfide, S 380.5
Formed: C-S in methanethiol, CS 311.1, C-H in COc1cc(C=O)ccn1 382.6
ΔH = 740.1 - 693.7 = 46.4 kJ/mol

COc1cc(C2CC2)ccn1 + chlorine, ClCl → COc1cc(Cl)ccn1 + chlorocyclopropane, ClC1CC1
Broken: C-C in COc1cc(C2CC2)ccn1 474.2, Cl-Cl in chlorine, ClCl 242.0
Formed: C-Cl in COc1cc(Cl)ccn1 403.2, C-Cl in chlorocyclopropane, ClC1CC1 383.8
ΔH = 716.2 - 787.0 = -70.8 kJ/mol